## Enthalpies of isomers of C8H9N3O4S2, calculated (gas phase, 298.15 K, machine-learned potential, ±0.7 kcal/mol)

| isomer | enthalpy above the lowest of these (kcal/mol) |
| --- | --- |
| O=C(CC(=O)c1nnon1)O[C@@H]1CCSCS1 | 23.4 |
| CCS(=O)(=O)c1cnc(S(=O)(=O)CC#N)nc1 | 0.0 |